Conformers, calculated (gas phase, atoms numbered as in the SMILES, hydrogens last, ±0.4 kJ/mol):

S[C@H]1CCC[C@H]1CCC[C@@H]1CCCC[C@H]2OCS[C@H]12

conformer: shape | energy above the lowest (kJ/mol)
- 1: H20-S1-C2-C3 -56°; C5-C6-C7-C8 176°; C6-C7-C8-C9 59°; C7-C8-C9-C10 -179°; C8-C9-C10-C11 -63° | 0.0
- 2: H20-S1-C2-C3 -59°; C5-C6-C7-C8 -179°; C6-C7-C8-C9 -180°; C7-C8-C9-C10 177°; C8-C9-C10-C11 -74° | 2.1
- 3: H20-S1-C2-C3 55°; C5-C6-C7-C8 -61°; C6-C7-C8-C9 -54°; C7-C8-C9-C10 -58°; C8-C9-C10-C11 -70° | 3.6
- 4: H20-S1-C2-C3 -177°; C5-C6-C7-C8 177°; C6-C7-C8-C9 60°; C7-C8-C9-C10 -177°; C8-C9-C10-C11 -55° | 6.1
- 5: H20-S1-C2-C3 -61°; C5-C6-C7-C8 -179°; C6-C7-C8-C9 -176°; C7-C8-C9-C10 -69°; C8-C9-C10-C11 -72° | 6.5

CCc1cocc1O

- 1: C1-C2-C3-C4 -111°; C6-C7-O8-H16 -3° | 0.0
- 2: C1-C2-C3-C4 -106°; C6-C7-O8-H16 -175° | 2.8